Calculated binding of pairs of molecules (isolated molecules, best geometry found, against the relaxed molecules far apart, ±0.004 eV):

pair: energy gained on contact (eV); closest contact
F[C@@H]1CO1 with CC(C)=O: 0.262; H···O 2.58 Å

17
F[C@@H]1CO1 and CC(C)=O, energy gained on contact 0.262 eV
F -3.38 0.68 0.36
C -2.04 0.71 0.46
C -1.32 1.84 -0.12
O -1.36 0.52 -0.73
H -1.68 0.16 1.32
H -0.36 2.12 0.28
H -1.90 2.58 -0.65
C 0.58 -1.92 0.29
C 1.10 -0.52 0.43
C 1.89 0.03 -0.73
O 0.89 0.15 1.42
H 0.07 -2.22 1.20
H -0.11 -1.96 -0.55
H 1.40 -2.61 0.08
H 2.73 -0.62 -0.96
H 2.24 1.03 -0.51
H 1.25 0.05 -1.61